## Tautomers, calculated (gas phase, 298.15 K, ±1.7 kJ/mol)

tautomer A: tautomer B, ΔH (A to B) (kJ/mol), ΔG (A to B) (kJ/mol)
N#CC1CCCC1C=O: N#CC1CCCC1=CO, 29.2, 30.4
NC(=O)C1CCCC1F: NC(O)=C1CCCC1F, 82.1, 84.5
NC(=O)C1CCCC1F: N=C(O)C1CCCC1F, 50.3, 53.1
NC(=O)C1CCCC1N: NC(O)=C1CCCC1N, 79.3, 80.9
NC(=O)C1CCCC1N: N=C(O)C1CCCC1N, 58.8, 58.0
NC1CCCC1C(=O)O: NC1CCCC1=C(O)O, 79.0, 79.7